**Conformers (computed, isolated molecules, atoms numbered as in the SMILES, hydrogens last, ±0.004 eV)**

C(=C/[C@@H]1CCCN[C@H]2CCCN[C@H]12)/c1noc(CC2CCCC2)n1:

conformer  shape                                                                                                                           energy above the lowest (eV)
1          C1-C2-C3-C4 -117°; C2-C1-C14-N15 158°; O16-C17-C18-C19 -138°; C17-C18-C19-C20 -179°; N7 on C8 equatorial; C3 on C13 equatorial  0.000
2          C1-C2-C3-C4 -91°; C2-C1-C14-N15 -173°; O16-C17-C18-C19 101°; C17-C18-C19-C20 69°; N7 on C8 equatorial; C3 on C13 equatorial     0.016
3          C1-C2-C3-C4 -107°; C2-C1-C14-N15 -12°; O16-C17-C18-C19 -58°; C17-C18-C19-C20 -59°; N7 on C8 equatorial; C3 on C13 equatorial    0.028
4          C1-C2-C3-C4 -141°; C2-C1-C14-N15 170°; O16-C17-C18-C19 -171°; C17-C18-C19-C20 -175°; N7 on C8 equatorial; C3 on C13 equatorial  0.038
5          C1-C2-C3-C4 -92°; C2-C1-C14-N15 18°; O16-C17-C18-C19 168°; C17-C18-C19-C20 61°; N7 on C8 equatorial; C3 on C13 equatorial       0.054

C(=C\[C@@H]1CCCN[C@@H]2CCCN[C@@H]12)/c1noc(CC2CCCC2)n1:

conformer  shape                                                                               energy above the lowest (eV)
1          C1-C2-C3-C4 -123°; C2-C1-C14-N15 -180°; O16-C17-C18-C19 -103°; C17-C18-C19-C20 67°  0.000
2          C1-C2-C3-C4 120°; C2-C1-C14-N15 -177°; O16-C17-C18-C19 -82°; C17-C18-C19-C20 -51°   0.023
3          C1-C2-C3-C4 0°; C2-C1-C14-N15 178°; O16-C17-C18-C19 -161°; C17-C18-C19-C20 66°      0.058
4          C1-C2-C3-C4 2°; C2-C1-C14-N15 -179°; O16-C17-C18-C19 172°; C17-C18-C19-C20 175°     0.061
5          C1-C2-C3-C4 0°; C2-C1-C14-N15 -179°; O16-C17-C18-C19 78°; C17-C18-C19-C20 67°       0.064

COc1ncnc2c1[C@@H](S(N)(=O)=O)[C@@H](C)CC2:

conformer  shape                                                     energy above the lowest (eV)
1          C1-O2-C3-N4 2°; C8-C9-S10-N11 -43°; C9-S10-N11-H23 123°   0.000
2          C1-O2-C3-N4 5°; C8-C9-S10-N11 -153°; C9-S10-N11-H23 117°  0.022
3          C1-O2-C3-N4 5°; C8-C9-S10-N11 52°; C9-S10-N11-H23 -106°   0.052
4          C1-O2-C3-N4 7°; C8-C9-S10-N11 156°; C9-S10-N11-H23 -110°  0.258

COc1ncnc2c1[C@@H](S(N)(=O)=O)[C@H](C)CC2:

conformer  shape                                                      energy above the lowest (eV)
1          C1-O2-C3-N4 -3°; C8-C9-S10-N11 -55°; C9-S10-N11-H23 -56°   0.000
2          C1-O2-C3-N4 6°; C8-C9-S10-N11 64°; C9-S10-N11-H23 123°     0.029
3          C1-O2-C3-N4 1°; C8-C9-S10-N11 -53°; C9-S10-N11-H23 -109°   0.036
4          C1-O2-C3-N4 6°; C8-C9-S10-N11 -169°; C9-S10-N11-H23 -123°  0.043

O=C[C@@H](CC1CC1)c1ccco1:

conformer  shape                                                                    energy above the lowest (eV)
1          O1-C2-C3-C4 7°; C2-C3-C4-C5 -172°; C3-C4-C5-C6 152°; C2-C3-C8-C9 116°    0.000
2          O1-C2-C3-C4 -3°; C2-C3-C4-C5 -69°; C3-C4-C5-C6 -149°; C2-C3-C8-C9 114°   0.021
3          O1-C2-C3-C4 104°; C2-C3-C4-C5 -174°; C3-C4-C5-C6 -85°; C2-C3-C8-C9 115°  0.023
4          O1-C2-C3-C4 -5°; C2-C3-C4-C5 -69°; C3-C4-C5-C6 -150°; C2-C3-C8-C9 -75°   0.036
5          O1-C2-C3-C4 104°; C2-C3-C4-C5 -173°; C3-C4-C5-C6 81°; C2-C3-C8-C9 -94°   0.045

CS(=O)(=O)/C=C/[C@@H](O)c1ccc(C(F)(F)F)cc1:

conformer  shape                                                                                           energy above the lowest (eV)
1          C1-S2-C5-C6 -115°; C5-C6-C7-O8 -4°; C6-C7-O8-H25 171°; C6-C7-C9-C10 116°; C11-C12-C13-F14 -78°  0.000
2          C1-S2-C5-C6 114°; C5-C6-C7-O8 -1°; C6-C7-O8-H25 179°; C6-C7-C9-C10 -75°; C11-C12-C13-F14 37°    0.005
3          C1-S2-C5-C6 111°; C5-C6-C7-O8 -3°; C6-C7-O8-H25 178°; C6-C7-C9-C10 105°; C11-C12-C13-F14 111°   0.006
4          C1-S2-C5-C6 112°; C5-C6-C7-O8 -7°; C6-C7-O8-H25 -68°; C6-C7-C9-C10 75°; C11-C12-C13-F14 -78°    0.032
5          C1-S2-C5-C6 112°; C5-C6-C7-O8 -8°; C6-C7-O8-H25 -65°; C6-C7-C9-C10 -98°; C11-C12-C13-F14 61°    0.032